## Computed geometry (isolated molecules, Å, at the energy minimum)

### COC(=O)[C@@H]1SCC[C@@]2([C@@H](O)C(F)(F)F)NCCC[C@]12Cl, C12H17ClF3NO3S

38
COC(=O)[C@@H]1SCC[C@@]2([C@@H](O)C(F)(F)F)NCCC[C@]12Cl C12H17ClF3NO3S
C 0.188 3.551 -3.146
O 0.260 3.240 -1.747
C 0.122 1.951 -1.447
O -0.141 1.119 -2.290
C 0.313 1.776 0.050
S 2.074 1.940 0.506
C 2.617 0.255 0.909
C 1.589 -0.571 1.667
C 0.244 -0.745 0.958
C 0.405 -1.477 -0.420
O 1.279 -0.846 -1.317
C 0.957 -2.908 -0.353
F 0.857 -3.471 -1.558
F 0.293 -3.709 0.496
F 2.243 -2.947 -0.001
N -0.636 -1.495 1.851
C -1.976 -1.775 1.345
C -2.710 -0.470 1.073
C -1.871 0.478 0.220
C -0.456 0.651 0.779
Cl -0.667 1.362 2.447
H 0.298 4.627 -3.205
H -0.768 3.235 -3.552
H 0.992 3.051 -3.679
H -0.103 2.699 0.453
H 3.476 0.436 1.556
H 2.953 -0.247 0.010
H 1.385 -0.117 2.635
H 2.015 -1.557 1.856
H -0.581 -1.597 -0.870
H 0.750 -0.267 -1.884
H -0.182 -2.343 2.152
H -2.502 -2.338 2.115
H -1.981 -2.401 0.443
H -3.652 -0.676 0.565
H -2.941 0.012 2.021
H -2.345 1.461 0.169
H -1.797 0.109 -0.803

Rotational constants (GHz): 0.364, 0.236, 0.206

### COC(=O)[C@@H]1SCC[C@@]2([C@H](O)C(F)(F)F)NCCC[C@@]12Cl, C12H17ClF3NO3S

38
COC(=O)[C@@H]1SCC[C@@]2([C@H](O)C(F)(F)F)NCCC[C@@]12Cl C12H17ClF3NO3S
C -1.626 -3.724 -0.600
O -0.778 -2.565 -0.600
C -0.673 -1.955 -1.790
O -1.222 -2.347 -2.784
C 0.279 -0.768 -1.796
S 1.968 -1.324 -1.456
C 1.897 -1.273 0.342
C 1.517 0.115 0.833
C 0.090 0.607 0.501
C -1.037 -0.157 1.289
O -2.194 0.620 1.425
C -0.669 -0.584 2.715
F -1.739 -1.066 3.336
F 0.262 -1.550 2.754
F -0.203 0.437 3.459
N -0.077 2.005 0.945
C 0.722 3.035 0.289
C 0.389 3.047 -1.184
C 0.653 1.670 -1.762
C -0.122 0.542 -1.058
Cl -1.860 0.784 -1.493
H -1.215 -4.483 -1.259
H -1.642 -4.070 0.427
H -2.624 -3.456 -0.936
H 0.299 -0.494 -2.850
H 2.904 -1.520 0.677
H 1.223 -2.045 0.699
H 1.654 0.174 1.913
H 2.221 0.824 0.396
H -1.282 -1.079 0.771
H -1.916 1.524 1.210
H 0.096 2.030 1.942
H 1.801 2.884 0.421
H 0.467 3.984 0.758
H -0.658 3.319 -1.320
H 1.000 3.785 -1.704
H 1.718 1.438 -1.696
H 0.380 1.638 -2.816

Rotational constants (GHz): 0.324, 0.283, 0.225

### COC(=O)[C@@H]1SCC[C@@]2([C@H](O)C(F)(F)F)NCCC[C@]12Cl, C12H17ClF3NO3S

38
COC(=O)[C@@H]1SCC[C@@]2([C@H](O)C(F)(F)F)NCCC[C@]12Cl C12H17ClF3NO3S
C -1.155 -3.608 2.683
O -0.028 -2.936 2.103
C -0.322 -1.833 1.416
O -1.464 -1.471 1.233
C 0.971 -1.164 0.988
S 1.615 -0.206 2.405
C 1.137 1.504 2.029
C 1.326 1.885 0.569
C 0.501 1.036 -0.412
C -1.011 1.100 0.007
O -1.861 0.290 -0.767
C -1.662 2.487 -0.064
F -1.058 3.401 0.710
F -1.696 2.983 -1.304
F -2.922 2.406 0.366
N 0.772 1.531 -1.752
C 0.141 0.805 -2.858
C 0.616 -0.641 -2.862
C 0.455 -1.308 -1.497
C 1.033 -0.442 -0.374
Cl 2.826 -0.397 -0.717
H -1.842 -3.928 1.905
H -1.671 -2.943 3.371
H -0.741 -4.460 3.208
H 1.689 -1.980 0.918
H 0.129 1.704 2.385
H 1.817 2.087 2.650
H 2.371 1.784 0.292
H 1.062 2.933 0.444
H -1.097 0.816 1.056
H -2.099 -0.445 -0.189
H 0.547 2.514 -1.805
H -0.949 0.844 -2.824
H 0.466 1.289 -3.778
H 1.667 -0.667 -3.146
H 0.056 -1.207 -3.606
H 0.978 -2.266 -1.484
H -0.596 -1.494 -1.298

Rotational constants (GHz): 0.346, 0.246, 0.214

### COC(=O)[C@@H]1SCC[C@]2([C@@H](O)C(F)(F)F)NCCC[C@@]12Cl, C12H17ClF3NO3S

38
COC(=O)[C@@H]1SCC[C@]2([C@@H](O)C(F)(F)F)NCCC[C@@]12Cl C12H17ClF3NO3S
C 4.758 -1.125 -0.250
O 3.557 -0.408 -0.566
C 2.460 -1.162 -0.603
O 2.448 -2.351 -0.405
C 1.200 -0.372 -0.913
S 1.578 0.934 -2.116
C -0.042 1.735 -2.240
C -0.722 1.993 -0.901
C -0.915 0.751 -0.009
C -1.775 -0.270 -0.814
O -1.708 -1.579 -0.288
C -3.265 0.073 -0.958
F -3.790 -0.839 -1.813
F -3.490 1.268 -1.501
F -3.965 -0.018 0.161
N -1.633 1.179 1.181
C -1.738 0.162 2.233
C -0.396 -0.416 2.663
C 0.417 -0.909 1.469
C 0.495 0.145 0.359
Cl 1.500 1.481 1.076
H 4.676 -1.573 0.736
H 4.933 -1.906 -0.985
H 5.549 -0.385 -0.274
H 0.533 -1.113 -1.352
H 0.174 2.688 -2.720
H -0.684 1.180 -2.924
H -0.131 2.711 -0.336
H -1.694 2.445 -1.075
H -1.410 -0.276 -1.843
H -2.171 -2.165 -0.893
H -1.156 1.992 1.552
H -2.241 0.628 3.080
H -2.386 -0.634 1.872
H 0.173 0.344 3.201
H -0.558 -1.247 3.352
H 1.433 -1.145 1.785
H -0.015 -1.816 1.059

Rotational constants (GHz): 0.460, 0.203, 0.188

### C=C/C=C(/Cc1ccccc1)C(C)=O, C13H14O

28
C=C/C=C(/Cc1ccccc1)C(C)=O C13H14O
C 2.756 2.294 2.981
C 2.226 1.182 2.452
C 0.946 1.214 1.767
C 0.291 0.195 1.174
C -1.061 0.421 0.548
C -1.099 0.132 -0.937
C -0.002 0.408 -1.752
C -0.057 0.164 -3.120
C -1.209 -0.363 -3.692
C -2.307 -0.646 -2.887
C -2.249 -0.402 -1.519
C 0.853 -1.191 1.122
C -0.134 -2.332 1.093
O 2.050 -1.403 1.106
H 3.706 2.276 3.494
H 2.249 3.248 2.901
H 2.748 0.240 2.518
H 0.452 2.182 1.764
H -1.350 1.459 0.720
H -1.816 -0.196 1.040
H 0.902 0.810 -1.312
H 0.803 0.381 -3.737
H -1.251 -0.555 -4.754
H -3.206 -1.061 -3.321
H -3.104 -0.630 -0.895
H -0.846 -2.244 1.914
H -0.700 -2.313 0.161
H 0.410 -3.269 1.170

Rotational constants (GHz): 1.286, 0.385, 0.357

### C=C/C=C(\Cc1ccccc1)C(C)=O, C13H14O

28
C=C/C=C(\Cc1ccccc1)C(C)=O C13H14O
C -3.200 0.730 -2.186
C -1.967 0.884 -1.685
C -0.958 -0.154 -1.773
C 0.293 -0.104 -1.268
C 0.848 1.053 -0.478
C 0.756 0.807 1.012
C 1.822 0.240 1.710
C 1.723 0.000 3.077
C 0.558 0.322 3.763
C -0.511 0.885 3.074
C -0.411 1.123 1.708
C 1.221 -1.252 -1.464
C 0.726 -2.516 -2.126
O 2.379 -1.168 -1.094
H -3.938 1.514 -2.116
H -3.494 -0.191 -2.673
H -1.708 1.816 -1.201
H -1.267 -1.047 -2.303
H 1.892 1.187 -0.756
H 0.315 1.968 -0.729
H 2.723 -0.020 1.173
H 2.558 -0.438 3.604
H 0.483 0.139 4.825
H -1.421 1.142 3.599
H -1.249 1.560 1.179
H -0.122 -2.932 -1.584
H 1.540 -3.233 -2.139
H 0.406 -2.317 -3.149

Rotational constants (GHz): 0.887, 0.510, 0.362